Computed proton affinities of [N-]=[N+]=NC(=O)c1ccc(N)o1 (gas phase, 298.15 K, ±2 kJ/mol):

| ion formed | atom | proton affinity (kJ/mol) |
| --- | --- | --- |
| [N-]=[N+]=NC(=[OH+])c1ccc(N)o1 | O | 898.3 |
| [N-]=[N+]=NC(=O)c1ccc([NH3+])o1 | N | 817.6 |